# Reaction thermochemistry, calculated (isolated molecules, 298.15 K, from a machine-learned potential, ±3 kJ/mol)

reaction: ΔH (kJ/mol); Gibbs energy of reaction (kJ/mol)
C[Si](C)(C)CC(=N)OCC=O + hydrogen peroxide, OO → C[Si](C)(C)CC(=N)OCC(=O)O + water, O: -369.0; -359.5
Cc1ccc(COC(=N)CC(C)C)cc1 + chlorine, ClCl → Cc1ccc(COC(=N)CC(C)C)c(Cl)c1 + hydrogen chloride, Cl: -123.6; -121.3